Calculated positions (bohr), a molecule relaxed and distorted. Atoms in the order of the SMILES, hydrogens last

## Cc1ccc(C/C=C\c2ccco2)cc1

0.1209 hartree higher:
29
positions
C -7.621 4.358 0.931
C -5.759 2.511 0.702
C -3.198 3.103 0.961
C -1.242 1.323 0.831
C -2.082 -1.395 0.434
C 0.188 -3.269 0.489
C 1.283 -3.330 -2.184
C 3.453 -2.540 -2.909
C 5.229 -1.286 -1.490
C 7.902 -0.520 -2.183
C 8.972 0.398 0.324
C 7.143 0.186 2.005
O 5.112 -0.820 1.035
C -4.689 -2.028 0.534
C -6.434 -0.056 0.471
H -9.559 3.820 0.075
H -7.138 6.229 0.100
H -8.128 4.907 3.000
H -2.587 5.009 1.155
H 0.724 1.815 0.998
H -0.705 -5.135 0.782
H 1.459 -2.991 1.624
H -0.080 -3.915 -3.796
H 4.000 -2.623 -5.007
H 8.698 -0.647 -3.996
H 10.945 1.345 0.377
H 7.248 0.764 3.993
H -5.100 -3.920 0.275
H -8.299 -0.501 0.298

Relaxed:
29
positions
C -7.735 4.468 0.960
C -5.743 2.452 0.778
C -3.182 3.065 0.943
C -1.334 1.208 0.824
C -1.989 -1.332 0.547
C 0.043 -3.327 0.355
C 1.225 -3.319 -2.224
C 3.516 -2.468 -2.901
C 5.492 -1.352 -1.380
C 7.861 -0.594 -2.057
C 9.023 0.407 0.164
C 7.279 0.191 2.025
O 5.118 -0.870 1.129
C -4.540 -1.949 0.381
C -6.391 -0.081 0.492
H -9.488 3.858 0.076
H -7.117 6.203 0.041
H -8.149 4.918 2.928
H -2.631 5.024 1.160
H 0.643 1.723 0.939
H -0.808 -5.178 0.686
H 1.462 -3.022 1.806
H 0.033 -4.033 -3.730
H 4.029 -2.596 -4.879
H 8.663 -0.741 -3.919
H 10.894 1.177 0.351
H 7.274 0.678 3.995
H -5.091 -3.907 0.162
H -8.363 -0.606 0.351